## Electron affinities of radicals, calculated (gas phase, 298.15 K, ±2 kJ/mol)

| radical | anion | electron affinity (kJ/mol) |
| --- | --- | --- |
| [CH2]C(=O)NC(=O)C=CC(O)CC(=O)O | [CH2-]C(=O)NC(=O)C=CC(O)CC(=O)O | 287.3 |
| CC(=O)[N]C(=O)C=CC(O)CC(=O)O | CC(=O)[N-]C(=O)C=CC(O)CC(=O)O | 385.4 |
| CC(=O)NC(=O)C=CC(O)[CH]C(=O)O | CC(=O)NC(=O)C=CC(O)[CH-]C(=O)O | 260.5 |
| CC(=O)NC(=O)C=CC(O)CC([O])=O | CC(=O)NC(=O)C=CC(O)CC(=O)[O-] | 417.1 |